## Calculated proton affinity by substituent (isolated molecules, 298.15 K, ±1.9 kJ/mol)

substituent	molecule	product	proton affinity (kJ/mol)
trifluoromethyl	CC(=O)Nc1cc(C(F)(F)F)[nH]n1	CC(=O)Nc1cc(C(F)(F)F)[nH][nH+]1	898
formyl	CC(=O)Nc1cc(C=O)[nH]n1	CC(=O)Nc1cc(C=O)[nH][nH+]1	904
acetyl	CC(=O)Nc1cc(C(C)=O)[nH]n1	CC(=O)Nc1cc(C(C)=O)[nH][nH+]1	917
trifluoromethoxy	CC(=O)Nc1cc(OC(F)(F)F)[nH]n1	CC(=O)Nc1cc(OC(F)(F)F)[nH][nH+]1	918
bromo	CC(=O)Nc1cc(Br)[nH]n1	CC(=O)Nc1cc(Br)[nH][nH+]1	920
cyanomethyl	CC(=O)Nc1cc(CC#N)[nH]n1	CC(=O)Nc1cc(CC#N)[nH][nH+]1	922
ethynyl	C#Cc1cc(NC(C)=O)n[nH]1	C#Cc1cc(NC(C)=O)[nH+][nH]1	928
mercapto	CC(=O)Nc1cc(S)[nH]n1	CC(=O)Nc1cc(S)[nH][nH+]1	929
H	CC(=O)Nc1cc[nH]n1	CC(=O)Nc1cc[nH][nH+]1	934
methylthio	CSc1cc(NC(C)=O)n[nH]1	CSc1cc(NC(C)=O)[nH+][nH]1	948
methyl	CC(=O)Nc1cc(C)[nH]n1	CC(=O)Nc1cc(C)[nH][nH+]1	951
hydroxymethyl	CC(=O)Nc1cc(CO)[nH]n1	CC(=O)Nc1cc(CO)[nH][nH+]1	956
carboxymethyl	CC(=O)Nc1cc(CC(=O)O)[nH]n1	CC(=O)Nc1cc(CC(=O)O)[nH][nH+]1	959
tert-butyl	CC(=O)Nc1cc(C(C)(C)C)[nH]n1	CC(=O)Nc1cc(C(C)(C)C)[nH][nH+]1	962
aminomethyl	CC(=O)Nc1cc(CN)[nH]n1	CC(=O)Nc1cc(CN)[nH][nH+]1	966
dimethylamino	CC(=O)Nc1cc(N(C)C)[nH]n1	CC(=O)Nc1cc(N(C)C)[nH][nH+]1	984

substituent	molecule	product	proton affinity (kJ/mol)
trifluoromethoxy	OCCC(=S)OC(F)(F)F	OCCC(=[SH+])OC(F)(F)F	825
bromo	OCCC(=S)Br	OCCC(=[SH+])Br	826
H	OCCC=S	OCCC=[SH+]	834
acetoxy	CC(=O)OC(=S)CCO	CC(=O)OC(=[SH+])CCO	859
hydroxy	OCCC(O)=S	OCCC(O)=[SH+]	865
methyl	CC(=S)CCO	CC(=[SH+])CCO	869
amino	NC(=S)CCO	NC(=[SH+])CCO	904

substituent	molecule	product	proton affinity (kJ/mol)
trifluoromethyl	CC(=N)OCC(F)(F)F	CC(=N)[OH+]CC(F)(F)F	725
trifluoromethoxy	CC(=N)OCOC(F)(F)F	CC(=N)[OH+]COC(F)(F)F	737
bromo	CC(=N)OCBr	CC(=N)[OH+]CBr	742
cyanomethyl	CC(=N)OCCC#N	CC(=N)[OH+]CCC#N	755
hydroxy	CC(=N)OCO	CC(=N)[OH+]CO	755
mercapto	CC(=N)OCS	CC(=N)[OH+]CS	763
ethynyl	C#CCOC(C)=N	C#CC[OH+]C(C)=N	763
4-pyridyl	CC(=N)OCc1ccncc1	CC(=N)[OH+]Cc1ccncc1	768
silyl	CC(=N)OC[SiH3]	CC(=N)[OH+]C[SiH3]	772
vinyl	C=CCOC(C)=N	C=CC[OH+]C(C)=N	784
methylthio	CSCOC(C)=N	CSC[OH+]C(C)=N	786
4-fluorophenyl	CC(=N)OCc1ccc(F)cc1	CC(=N)[OH+]Cc1ccc(F)cc1	788
isopropyl	CC(=N)OCC(C)C	CC(=N)[OH+]CC(C)C	789
2-furyl	CC(=N)OCc1ccco1	CC(=N)[OH+]Cc1ccco1	790
hydroxymethyl	CC(=N)OCCO	CC(=N)[OH+]CCO	792
acetyl	CC(=N)OCC(C)=O	CC(=N)[OH+]CC(C)=O	793
cyclobutyl	CC(=N)OCC1CCC1	CC(=N)[OH+]CC1CCC1	793
dihydroxyboryl	CC(=N)OCB(O)O	CC(=N)[OH+]CB(O)O	796
trimethylsilyl	CC(=N)OC[Si](C)(C)C	CC(=N)[OH+]C[Si](C)(C)C	803
methoxymethyl	COCCOC(C)=N	COCC[OH+]C(C)=N	812